**Enthalpies of homolysis (computed, isolated molecules, 298.15 K, some bonds left out, from a machine-learned potential, ±0.02 eV)**

C#CC1CCCOCC1

bond: radicals formed | enthalpy of homolysis (eV)
- C-H: C#C[C]1CCCOCC1 + [H] | 3.697
- C-H: C#CC1CC[CH]OCC1 + [H] | 4.036
- C-H: C#CC1C[CH]COCC1 + [H] | 4.172
- C-H: C#CC1[CH]COCCC1 + [H] | 4.213
- C-H: C#CC1C[CH]OCCC1 + [H] | 4.226
- C-H: C#CC1[CH]CCOCC1 + [H] | 4.245
- C-C: [C]#C + [CH]1CCCOCC1 | 5.285
- C-H: [C]#CC1CCCOCC1 + [H] | 5.737

C#CC1CCCSC1

- C-H: C#C[C]1CCCSC1 + [H] | 3.784
- C-H: C#CC1CC[CH]SC1 + [H] | 4.060
- C-H: C#CC1[CH]SCCC1 + [H] | 4.097
- C-H: C#CC1C[CH]CSC1 + [H] | 4.255
- C-H: C#CC1[CH]CCSC1 + [H] | 4.339
- C-C: [C]#C + [CH]1CCCSC1 | 5.346
- C-H: [C]#CC1CCCSC1 + [H] | 5.773

C#CC1CCOC1CO

- C-C: C#CC1[CH]OCC1 + [CH2]O | 3.711
- C-H: C#C[C]1CCOC1CO + [H] | 3.784
- C-H: C#CC1C[CH]OC1CO + [H] | 4.077
- C-H: C#CC1CCO[C]1CO + [H] | 4.119
- C-H: C#CC1CCOC1[CH]O + [H] | 4.160
- C-O: C#CC1CCOC1[CH2] + [OH] | 4.201
- C-H: C#CC1[CH]COC1CO + [H] | 4.300
- O-H: C#CC1CCOC1C[O] + [H] | 4.648
- C-C: [C]#C + OCC1[CH]CCO1 | 5.363
- C-H: [C]#CC1CCOC1CO + [H] | 5.783

C#CC1CCSC1N

- C-N: C#CC1[CH]SCC1 + [NH2] | 3.491
- C-H: C#C[C]1CCSC1N + [H] | 3.827
- C-H: C#CC1CCS[C]1N + [H] | 3.919
- C-H: C#CC1C[CH]SC1N + [H] | 3.989
- N-H: C#CC1CCSC1[NH] + [H] | 4.286
- C-H: C#CC1[CH]CSC1N + [H] | 4.349
- C-C: [C]#C + NC1[CH]CCS1 | 5.348
- C-H: [C]#CC1CCSC1N + [H] | 5.778

C#CC1CCSCS1

- C-H: C#C[C]1CCSCS1 + [H] | 3.649
- C-H: C#CC1CCS[CH]S1 + [H] | 3.883
- C-H: C#CC1C[CH]SCS1 + [H] | 4.075
- C-H: C#CC1[CH]CSCS1 + [H] | 4.226
- C-C: [C]#C + [CH]1CCSCS1 | 5.083
- C-H: [C]#CC1CCSCS1 + [H] | 5.748

C#CC1NCC(N)(O)S1

- C-H: C#C[C]1NCC(N)(O)S1 + [H] | 3.487
- C-N: C#CC1NC[C](O)S1 + [NH2] | 3.748
- C-O: C#CC1NC[C](N)S1 + [OH] | 4.021
- C-H: C#CC1N[CH]C(N)(O)S1 + [H] | 4.140
- N-H: C#CC1[N]CC(N)(O)S1 + [H] | 4.210
- N-H: C#CC1NCC([NH])(O)S1 + [H] | 4.352
- C-C: [C]#C + NC1(O)CN[CH]S1 | 4.953
- C-H: [C]#CC1NCC(N)(O)S1 + [H] | 5.791

C#CC1NCC1CO

- C-H: C#C[C]1NCC1CO + [H] | 3.571
- C-C: C#CC1[CH]CN1 + [CH2]O | 3.941
- C-H: C#CC1NCC1[CH]O + [H] | 4.038
- C-H: C#CC1N[CH]C1CO + [H] | 4.093
- C-O: C#CC1NCC1[CH2] + [OH] | 4.095
- N-H: C#CC1[N]CC1CO + [H] | 4.137
- C-H: C#CC1NC[C]1CO + [H] | 4.437
- O-H: C#CC1NCC1C[O] + [H] | 4.599
- C-C: [C]#C + OCC1[CH]NC1 | 5.191
- C-H: [C]#CC1NCC1CO + [H] | 5.768

C#CC1NCCC1C=O

- C-H: C#C[C]1NCCC1C=O + [H] | 3.409
- C-C: C#CC1[CH]CCN1 + [CH]=O | 3.529
- C-H: C#CC1NCC[C]1C=O + [H] | 3.808
- C-H: C#CC1NCCC1[C]=O + [H] | 3.881
- C-H: C#CC1N[CH]CC1C=O + [H] | 3.995
- N-H: C#CC1[N]CCC1C=O + [H] | 4.132
- C-H: C#CC1NC[CH]C1C=O + [H] | 4.222
- C-C: [C]#C + O=CC1[CH]NCC1 | 4.925
- C-H: [C]#CC1NCCC1C=O + [H] | 5.753